**Spring of single atoms of O, O25, calculated**

Start (Å):
O (2.03, -0.06, -0.08); O (1.61, 1.25, 0.21); O (0.45, 1.82, 0.50); O (-0.76, 1.81, 0.89); O (-1.63, 0.96, 1.10); O (-1.96, -0.22, 1.40); O (-1.50, -1.42, 1.62); O (-0.30, -1.96, 1.84); O (0.82, -1.73, 2.13); O (1.70, -0.81, 2.41); O (1.92, 0.46, 2.75); O (1.41, 1.39, 2.92); O (0.17, 1.93, 3.12); O (-0.99, 1.66, 3.33); O (-1.82, 0.74, 3.62); O (-1.76, -0.58, 4.02); O (-1.21, -1.46, 4.20); O (-0.08, -2.02, 4.48); O (1.15, -1.68, 4.87); O (1.89, -0.57, 4.96); O (1.94, 0.73, 5.26); O (1.05, 1.55, 5.55); O (-0.06, 1.92, 5.86); O (-1.30, 1.50, 6.11); O (-2.06, 0.48, 6.33)

Relaxed: 5 O3 and 5 O2 (oxygen)
Energy released: 1278 kcal/mol, ±2%

Heated to 2200 K, 1.5 ps at each temperature: 3 O3, 7 O2 and 2 O